## Calculated geometry (gas phase, Å, at the energy minimum)

14
C4H7NO2
N 1.59 0.57 0.02
H -1.10 -1.44 0.49
H 1.30 -1.55 0.21
H -2.29 0.67 0.94
C -1.35 0.75 0.42
H -0.74 1.58 0.78
H 1.73 0.47 -0.98
C -0.57 -0.54 0.17
H 2.51 0.65 0.43
C -0.84 -0.21 -1.29
C 0.90 -0.60 0.55
O -1.57 0.90 -1.02
H 0.98 -0.58 1.64
O -0.54 -0.66 -2.35

Structure: NC[C@H]1COC1=O

47
C19H24N2O2
H 0.79 -0.59 0.60
C -0.84 2.85 5.27
H -1.93 4.18 6.53
H 1.29 0.27 2.39
C 0.48 -2.12 -4.22
C -1.70 3.89 5.51
H -2.44 4.80 2.32
C 1.01 -0.58 -1.48
C -0.35 -1.13 -1.95
H 0.29 -2.00 -5.29
H -2.95 5.43 4.65
C -2.00 4.26 3.14
H 3.47 -2.73 -2.62
H 3.07 -0.95 -1.23
C -0.54 2.47 3.94
C -1.20 -2.43 0.13
C -0.78 -2.47 -1.33
H -0.34 -2.51 1.88
N 0.32 1.43 3.74
H 2.27 -0.91 -4.07
H -1.22 3.29 0.69
H -0.38 2.29 6.07
C -0.43 -1.15 -3.48
C -2.28 4.61 4.44
O 0.08 2.01 -1.00
C 2.18 -1.56 -1.39
C 1.98 -1.96 -3.96
C 0.59 1.08 2.51
C -1.12 3.18 2.86
H -1.84 -1.57 0.31
O -0.05 -2.38 0.98
H -1.77 -3.34 0.36
C 0.33 1.28 -0.04
H 1.26 0.23 -2.17
H 2.52 -2.51 -4.72
H 0.20 -3.15 -3.99
H 2.05 -2.17 -0.49
H -0.01 -3.23 -1.45
C -0.81 2.78 1.55
H -1.08 -0.39 -1.64
C 2.40 -2.49 -2.59
H 1.89 -3.44 -2.43
N 0.88 0.05 -0.17
H -0.22 -0.14 -3.83
H -1.47 -1.36 -3.76
H -1.65 -2.82 -1.89
C 0.04 1.72 1.36

Structure: O=C(N[C@H]1CCCCC[C@H]1CCO)c1cnc2ccccc2c1

47
C19H24N2O2
H -3.14 -3.02 -1.97
C 0.68 0.66 1.88
H -4.72 -0.57 -1.21
C -3.80 -1.15 -1.11
H -1.04 -1.51 -4.44
H -0.80 0.27 -2.85
O 1.65 1.03 -2.04
C 1.93 1.05 3.90
C 2.30 0.73 5.23
H 0.47 -0.55 3.61
H -3.31 -2.12 -4.40
H 1.38 0.36 -3.98
H -3.89 -1.72 -0.18
C -0.32 -0.15 1.12
C -3.68 -2.13 -2.29
N 2.22 2.53 1.98
O -1.08 -0.92 1.70
H -2.72 0.64 -1.69
H -1.25 -1.79 -0.66
H 4.58 3.17 5.77
C 0.81 -1.14 -2.56
C 3.50 2.92 3.96
C -0.69 -0.76 -2.49
H -4.68 -2.47 -2.55
H 0.39 0.56 -0.66
C 1.71 -0.02 -3.01
H 2.24 1.74 -2.30
H 3.94 3.76 3.45
H 3.52 1.23 6.90
C -1.46 -1.68 -3.45
H 1.10 2.13 0.33
C 3.24 1.48 5.88
H 1.83 -0.12 5.71
C -2.98 -1.56 -3.52
C -2.64 -0.17 -0.96
C 1.33 1.80 1.34
H -3.28 -0.52 -3.69
N -0.33 0.01 -0.22
C 2.53 2.16 3.26
H -1.22 -2.72 -3.19
H 0.94 -1.96 -3.26
C 0.97 0.30 3.17
H 1.16 -1.51 -1.59
H -2.74 0.30 0.02
C -1.23 -0.77 -1.06
C 3.84 2.58 5.24
H 2.74 -0.37 -3.11

Structure: O=C(N[C@H]1CCCCC[C@@H]1CCO)c1cnc2ccccc2c1